Conformers, calculated (gas phase, atoms numbered as in the SMILES, hydrogens last, from a machine-learned potential, ±0.4 kJ/mol):

C[C@H]1C[C@]2(S(N)(=O)=O)N[C@@H]2N1:

conformer: shape | relative energy (kJ/mol)
1: C3-C4-S5-N6 -66°; C4-S5-N6-H18 121° | 0.0
2: C3-C4-S5-N6 -68°; C4-S5-N6-H18 69° | 6.5
3: C3-C4-S5-N6 169°; C4-S5-N6-H18 126° | 8.1
4: C3-C4-S5-N6 63°; C4-S5-N6-H18 106° | 8.2
5: C3-C4-S5-N6 -80°; C4-S5-N6-H18 -99° | 17.3

CO[P@](C)(=O)OCO:

1: C1-O2-P3-C4 178°; O2-P3-O6-C7 134°; P3-O6-C7-O8 -64°; O6-C7-O8-H17 70°; hydrogen bond O8-H···O5 2.07 Å | 0.0
2: C1-O2-P3-C4 -59°; O2-P3-O6-C7 97°; P3-O6-C7-O8 70°; O6-C7-O8-H17 -67°; hydrogen bond O8-H···O5 2.06 Å | 11.3
3: C1-O2-P3-C4 87°; O2-P3-O6-C7 121°; P3-O6-C7-O8 -58°; O6-C7-O8-H17 71°; hydrogen bond O8-H···O5 2.12 Å | 12.0
4: C1-O2-P3-C4 -70°; O2-P3-O6-C7 114°; P3-O6-C7-O8 -58°; O6-C7-O8-H17 73°; hydrogen bond O8-H···O5 2.17 Å | 13.4
5: C1-O2-P3-C4 174°; O2-P3-O6-C7 160°; P3-O6-C7-O8 82°; O6-C7-O8-H17 70° | 13.5

C#Cn1ccc(S(=O)(=O)[C@H]2C[C@H](P(C)C)N2)c1:

1: C5-C6-S7-O8 -33°; C6-S7-C10-C11 79°; C11-C12-P13-C14 -61° | 0.0
2: C5-C6-S7-O8 -30°; C6-S7-C10-C11 -46°; C11-C12-P13-C14 -61° | 0.9
3: C5-C6-S7-O8 -25°; C6-S7-C10-C11 -165°; C11-C12-P13-C14 -61° | 0.9
4: C5-C6-S7-O8 159°; C6-S7-C10-C11 -48°; C11-C12-P13-C14 -61° | 1.3
5: C5-C6-S7-O8 -35°; C6-S7-C10-C11 78°; C11-C12-P13-C14 -173° | 5.3

C#Cn1ccc(S(=O)(=O)[C@H]2C[C@@H](P(C)C)N2)c1:

1: C5-C6-S7-O8 -157°; C6-S7-C10-C11 -49°; C11-C12-P13-C14 64° | 0.0
2: C5-C6-S7-O8 157°; C6-S7-C10-C11 -57°; C11-C12-P13-C14 60° | 1.7
3: C5-C6-S7-O8 -155°; C6-S7-C10-C11 -49°; C11-C12-P13-C14 -61° | 3.9
4: C5-C6-S7-O8 26°; C6-S7-C10-C11 -161°; C11-C12-P13-C14 162° | 5.5
5: C5-C6-S7-O8 168°; C6-S7-C10-C11 -52°; C11-C12-P13-C14 171° | 9.2